## Isomers, computed (isolated molecules, 298.15 K)

### C7H16N4O2S (±0.6 kcal/mol)

| isomer | relative enthalpy (kcal/mol) |
| --- | --- |
| CS(=O)(=O)[C@@H]1NC[C@@H]2NC[C@H](N)[C@@]21N | 12.1 |
| N[C@@H]([C@@]12CCC[C@@H]1NCN2)S(N)(=O)=O | 0.0 |

### C8H18N4S (±0.2 kcal/mol)

| isomer | relative enthalpy (kcal/mol) |
| --- | --- |
| C=C[C@@]1(N(C)CNN)CN[C@H](S)C1 | 0.0 |
| C=C[C@@]1(N(C)CNN)CN[C@@H](S)C1 | 0.0 |